Distorted molecules, computed positions (Å) and forces (eV/Å, ±0.009). Atoms in the order of the SMILES, hydrogens last

CN(C)[C@@H](O)/C=C/c1ccco1:

Energy above the relaxed shape: 0.527 eV

atom x y z Fx Fy Fz
C1 -2.595 -2.260 1.608 1.313 2.964 0.216
N2 -1.767 -1.538 0.637 1.188 -0.542 -1.263
C3 -0.874 -2.483 -0.127 -0.766 0.618 1.584
C4 -1.042 -0.435 1.195 0.539 -0.947 1.634
O5 -0.116 -0.840 2.276 0.764 -0.319 -1.678
C6 -0.356 0.392 0.178 -0.727 0.259 -1.289
C7 0.832 0.998 0.278 -0.670 -0.705 -0.540
C8 1.451 1.736 -0.776 0.054 1.102 -0.206
C9 2.624 2.424 -0.840 1.029 -1.088 2.844
C10 2.719 3.059 -2.040 0.190 1.645 -3.511
C11 1.553 2.767 -2.723 0.557 0.254 0.674
O12 0.772 1.997 -1.911 -0.718 -0.368 -1.112
H13 -2.019 -2.743 2.362 0.469 -0.565 0.650
H14 -3.211 -1.485 2.066 -0.205 -0.319 0.184
H15 -3.172 -2.906 1.067 -1.591 -1.818 -1.097
H16 -0.269 -1.956 -0.851 0.010 0.138 -0.095
H17 -0.231 -3.041 0.578 -0.042 0.079 -0.317
H18 -1.532 -3.180 -0.611 -0.110 -0.369 -0.373
H19 -1.768 0.139 1.742 -0.357 0.503 0.217
H20 0.648 -1.247 1.785 -1.026 0.550 0.942
H21 -0.952 0.522 -0.740 0.385 -0.022 0.415
H22 1.404 0.861 1.149 0.674 -0.002 0.994
H23 3.360 2.444 -0.048 -0.070 -0.052 -0.069
H24 3.545 3.680 -2.462 -0.913 -0.745 0.659
H25 1.171 3.050 -3.702 0.026 -0.252 0.537

N#Cc1ccc(C(=S)Cc2ccco2)cc1:

Energy above the relaxed shape: 7.704 eV

atom x y z Fx Fy Fz
N1 3.029 0.518 4.729 -2.217 -2.687 -6.046
C2 2.614 0.102 3.633 2.504 3.576 6.514
C3 2.065 -0.070 2.355 -0.852 -2.454 -3.408
C4 2.848 -0.378 1.158 3.317 2.126 8.778
C5 2.230 -0.857 0.099 9.960 1.120 -2.423
C6 1.020 -0.774 -0.114 -13.092 -2.102 0.269
C7 0.401 -1.199 -1.377 -1.036 -1.300 -2.581
S8 1.191 -1.649 -2.794 -0.123 0.688 1.600
C9 -1.178 -1.308 -1.512 3.265 4.716 -2.841
C10 -1.647 0.177 -1.462 -4.503 -15.810 7.847
C11 -1.370 1.207 -1.933 9.180 11.583 -10.837
C12 -2.220 2.114 -1.537 -5.443 13.080 2.037
C13 -3.097 1.622 -0.657 -1.264 0.840 0.849
O14 -2.705 0.416 -0.570 0.309 -7.353 1.116
C15 0.031 -0.745 1.061 10.279 1.509 -1.785
C16 0.665 -0.355 2.199 -1.817 1.341 3.458
H17 4.007 -0.225 1.479 -2.648 -0.700 -1.958
H18 2.934 -0.817 -0.714 -0.148 -1.050 -0.952
H19 -1.612 -1.854 -0.817 -1.935 -2.272 3.591
H20 -1.410 -1.757 -2.470 0.157 0.138 -0.153
H21 -0.599 1.502 -2.716 -0.885 -0.955 1.244
H22 -2.378 3.455 -1.511 1.281 -4.183 -1.108
H23 -3.998 1.742 0.000 1.204 1.066 -1.105
H24 -0.895 -0.751 0.869 -6.841 -0.253 -0.803
H25 -0.023 -0.109 3.098 1.350 -0.663 -1.304

CN(C)c1ccn[nH]1:

Energy above the relaxed shape: 1.774 eV

atom x y z Fx Fy Fz
C1 1.157 -0.674 -1.389 -0.026 -0.055 -0.022
N2 0.921 0.100 -0.185 0.044 -0.360 -0.119
C3 1.232 1.511 -0.326 -0.113 0.019 0.014
C4 -0.290 -0.184 0.429 3.267 5.506 1.332
C5 -1.165 -1.096 0.438 0.805 -12.754 -9.411
C6 -2.169 -1.008 1.242 -3.532 1.746 3.807
N7 -1.992 0.131 1.890 -0.196 1.379 1.089
N8 -0.837 0.622 1.372 -0.033 1.568 1.116
H9 0.442 -0.439 -2.186 0.006 -0.005 -0.014
H10 1.084 -1.735 -1.159 -0.009 0.020 -0.018
H11 2.163 -0.471 -1.743 0.025 0.012 -0.006
H12 2.201 1.604 -0.810 -0.008 -0.026 0.010
H13 1.312 1.984 0.651 -0.005 -0.006 -0.016
H14 0.485 2.051 -0.922 0.020 0.001 0.002
H15 -1.045 -2.107 -0.351 -0.344 2.994 2.323
H16 -3.034 -1.611 1.459 0.197 -0.102 -0.208
H17 -0.484 1.491 1.720 -0.097 0.064 0.121

CN(C)/C=C/C=C/C=C\B(O)O:

Energy above the relaxed shape: 0.213 eV

atom x y z Fx Fy Fz
C1 4.551 0.178 -0.478 0.000 -0.030 -0.009
N2 3.332 0.612 0.172 0.013 0.023 0.000
C3 3.082 2.033 0.112 0.006 -0.002 0.000
C4 2.250 -0.226 0.070 -0.029 -0.036 0.006
C5 0.942 0.120 0.086 0.015 -0.010 0.004
C6 -0.098 -0.874 0.066 -0.015 0.012 -0.007
C7 -1.423 -0.603 0.089 0.004 -0.049 0.000
C8 -2.409 -1.655 0.055 0.033 0.035 0.001
C9 -3.755 -1.514 0.081 0.103 0.166 0.010
B10 -4.574 -0.200 0.167 -0.048 1.209 0.090
O11 -4.031 1.084 0.244 3.688 -4.775 -0.362
O12 -5.947 -0.211 0.182 -0.040 -0.213 -0.017
H13 4.534 0.357 -1.559 -0.008 0.003 -0.001
H14 5.400 0.709 -0.053 0.009 0.012 0.009
H15 4.691 -0.888 -0.307 -0.002 0.010 -0.004
H16 4.014 2.564 0.294 -0.002 -0.004 0.001
H17 2.684 2.342 -0.862 -0.003 -0.002 0.003
H18 2.368 2.315 0.883 -0.005 0.005 0.000
H19 2.513 -1.277 0.009 0.002 0.017 -0.002
H20 0.642 1.159 0.125 -0.001 0.007 -0.002
H21 0.217 -1.914 0.025 -0.008 0.013 0.000
H22 -1.765 0.422 0.135 -0.035 0.028 0.005
H23 -1.998 -2.660 0.001 -0.005 -0.010 -0.003
H24 -4.319 -2.443 0.042 -0.025 0.038 0.004
H25 -4.642 1.720 0.293 -3.637 3.543 0.273
H26 -6.314 -1.093 0.131 -0.009 0.010 0.000